Computed interaction energies of N#CC[C@@H](O)Cl and Clc1ccccc1, Cl···Cl (gas phase, molecules kept rigid in the shapes that they have in contact, zero with the same shapes far apart, from a machine-learned potential, ±0.4 kJ/mol):

distance (Å): energy (kJ/mol)
- 3.72: -18
- 3.92: -26
- 4.12: -27
- 4.32: -26
- 4.52: -24
- 4.82: -19
- 5.12: -15
- 5.62: -10
- 6.12: -7
- 7.12: -3
- 8.12: -1
- 10.12: 0